Reaction enthalpies from bond strengths (calculated, isolated molecules, 298.15 K, bond dissociation enthalpies in kcal/mol, ±0.6 kcal/mol)

Cc1cccc(C(=O)CS(C)(=O)=O)c1 + methane (C) -> CCc1cccc(C(=O)CS(C)(=O)=O)c1 + hydrogen ([H][H]); broken C-H in Cc1cccc(C(=O)CS(C)(=O)=O)c1 90.0, C-H in methane (C) 104.7; formed C-C in CCc1cccc(C(=O)CS(C)(=O)=O)c1 78.3, H-H in hydrogen ([H][H]) 104.1; ΔH 194.7 - 182.4 = 12.3 kcal/mol